**Bond dissociation enthalpies of CC(=O)CSCC(=O)O (calculated, isolated molecules, 298.15 K, some bonds left out, from a machine-learned potential, ±0.02 eV)**

bond	radicals formed	bond dissociation enthalpy (eV)
C-O	CC(=O)CSC[C]=O + [OH]	4.686
C-H	[CH2]C(=O)CSCC(=O)O + [H]	4.164
C-H	CC(=O)CS[CH]C(=O)O + [H]	3.761
C-C	[CH3] + O=[C]CSCC(=O)O	3.717
C-C	[CH2]SCC(C)=O + O=[C]O	3.665
C-H	CC(=O)[CH]SCC(=O)O + [H]	3.641
C-C	C[C]=O + [CH2]SCC(=O)O	3.348
C-S	CC(=O)C[S] + [CH2]C(=O)O	3.040
C-S	[CH2]C(C)=O + O=C(O)C[S]	3.032